## Enthalpies of homolysis (calculated, isolated molecules, 298.15 K, ±0.02 eV)

### NCc1ccc(C2CC2)o1

bond: radicals formed | enthalpy of homolysis (eV)
C-N: [NH2] + [CH2]c1ccc(C2CC2)o1 | 3.025
C-H: N[CH]c1ccc(C2CC2)o1 + [H] | 3.473
C-H: NCc1ccc([C]2CC2)o1 + [H] | 4.138
N-H: [NH]Cc1ccc(C2CC2)o1 + [H] | 4.383
C-C: [CH2]N + [c]1ccc(C2CC2)o1 | 4.525
C-H: NCc1ccc(C2[CH]C2)o1 + [H] | 4.691
C-H: NCc1[c]cc(C2CC2)o1 + [H] | 5.167
C-H: NCc1c[c]c(C2CC2)o1 + [H] | 5.183
C-C: NCc1cc[c]o1 + [CH]1CC1 | 5.253

### Fc1ccc(C2CCN2)cc1

C-H: Fc1ccc([C]2CCN2)cc1 + [H] | 3.575
C-H: Fc1ccc(C2C[CH]N2)cc1 + [H] | 4.099
N-H: Fc1ccc(C2CC[N]2)cc1 + [H] | 4.138
C-C: Fc1cc[c]cc1 + [CH]1CCN1 | 4.414
C-H: Fc1ccc(C2[CH]CN2)cc1 + [H] | 4.434
C-H: Fc1c[c]c(C2CCN2)cc1 + [H] | 4.890
C-H: Fc1[c]cc(C2CCN2)cc1 + [H] | 4.975
C-F: [F] + [c]1ccc(C2CCN2)cc1 | 5.496

### N#CCSCCl

C-S: [CH2]C#N + [S]CCl | 2.865
C-S: N#CC[S] + [CH2]Cl | 3.185
C-Cl: [CH2]SCC#N + [Cl] | 3.345
C-H: N#C[CH]SCCl + [H] | 3.788
C-H: N#CCS[CH]Cl + [H] | 4.083
C-C: [C]#N + [CH2]SCCl | 4.855

### CCc1cc(Cl)on1

C-C: [CH3] + [CH2]c1cc(Cl)on1 | 3.529
C-H: C[CH]c1cc(Cl)on1 + [H] | 3.910
C-Cl: CCc1c[c]on1 + [Cl] | 4.303
C-H: [CH2]Cc1cc(Cl)on1 + [H] | 4.419
C-C: [CH2]C + Clc1c[c]no1 | 4.723
C-H: CCc1[c]c(Cl)on1 + [H] | 5.290

### COc1sncc1Cl

C-O: [CH3] + [O]c1sncc1Cl | 2.470
C-Cl: COc1[c]cns1 + [Cl] | 4.216
C-H: [CH2]Oc1sncc1Cl + [H] | 4.293
C-O: C[O] + Clc1[c]snc1 | 4.493
C-H: COc1sn[c]c1Cl + [H] | 4.837

### Cc1oc(NC2CCCC(C(C)(C)C)S2)nc1C=CN

C-N: Cc1oc([NH])nc1C=CN + CC(C)(C)C1CCC[CH]S1 | 2.596
C-C: Cc1oc(NC2CCC[CH]S2)nc1C=CN + C[C](C)C | 3.409
N-H: Cc1oc([N]C2CCCC(C(C)(C)C)S2)nc1C=CN + [H] | 3.484
N-H: Cc1oc(NC2CCCC(C(C)(C)C)S2)nc1C=C[NH] + [H] | 3.643
C-H: [CH2]c1oc(NC2CCCC(C(C)(C)C)S2)nc1C=CN + [H] | 3.663
C-C: C[C](C)C1CCCC(Nc2nc(C=CN)c(C)o2)S1 + [CH3] | 3.664
C-H: Cc1oc(N[C]2CCCC(C(C)(C)C)S2)nc1C=CN + [H] | 3.944
C-H: Cc1oc(NC2CCC[C](C(C)(C)C)S2)nc1C=CN + [H] | 4.025
C-H: Cc1oc(NC2CC[CH]C(C(C)(C)C)S2)nc1C=CN + [H] | 4.214
C-H: Cc1oc(NC2C[CH]CC(C(C)(C)C)S2)nc1C=CN + [H] | 4.312
C-H: Cc1oc(NC2[CH]CCC(C(C)(C)C)S2)nc1C=CN + [H] | 4.314
C-H: [CH2]C(C)(C)C1CCCC(Nc2nc(C=CN)c(C)o2)S1 + [H] | 4.411
C-C: [CH3] + CC(C)(C)C1CCCC(Nc2nc(C=CN)[c]o2)S1 | 4.502
C-N: [CH]=Cc1nc(NC2CCCC(C(C)(C)C)S2)oc1C + [NH2] | 4.629
C-H: Cc1oc(NC2CCCC(C(C)(C)C)S2)nc1C=[C]N + [H] | 4.731
C-N: Cc1o[c]nc1C=CN + CC(C)(C)C1CCCC([NH])S1 | 4.776
C-H: Cc1oc(NC2CCCC(C(C)(C)C)S2)nc1[C]=CN + [H] | 4.779
C-C: Cc1[c]nc(NC2CCCC(C(C)(C)C)S2)o1 + [CH]=CN | 5.631

### NCc1cccc(NC(=O)CCl)c1

C-N: [NH2] + [CH2]c1cccc(NC(=O)CCl)c1 | 3.194
C-Cl: [CH2]C(=O)Nc1cccc(CN)c1 + [Cl] | 3.459
C-H: N[CH]c1cccc(NC(=O)CCl)c1 + [H] | 3.502
C-C: NCc1cccc(N[C]=O)c1 + [CH2]Cl | 3.689
C-N: [NH]c1cccc(CN)c1 + O=[C]CCl | 3.711
C-H: NCc1cccc(NC(=O)[CH]Cl)c1 + [H] | 4.041
C-C: [CH2]N + O=C(CCl)Nc1c[c]ccc1 | 4.150
N-H: NCc1cccc([N]C(=O)CCl)c1 + [H] | 4.256
N-H: [NH]Cc1cccc(NC(=O)CCl)c1 + [H] | 4.331
C-H: NCc1c[c]cc(NC(=O)CCl)c1 + [H] | 4.883
C-H: NCc1[c]c(NC(=O)CCl)ccc1 + [H] | 4.899
C-H: NCc1[c]ccc(NC(=O)CCl)c1 + [H] | 4.911
C-N: NCc1c[c]ccc1 + [NH]C(=O)CCl | 4.924
C-H: NCc1cc[c]c(NC(=O)CCl)c1 + [H] | 4.936

### C#CC1COC(CO)C1

C-C: C#CC1C[CH]OC1 + [CH2]O | 3.673
C-H: C#C[C]1COC(CO)C1 + [H] | 3.755
C-H: C#CC1CO[C](CO)C1 + [H] | 4.086
C-H: C#CC1COC([CH]O)C1 + [H] | 4.131
C-H: C#CC1[CH]OC(CO)C1 + [H] | 4.162
C-O: C#CC1COC([CH2])C1 + [OH] | 4.208
C-H: C#CC1[CH]C(CO)OC1 + [H] | 4.335
O-H: C#CC1COC(C[O])C1 + [H] | 4.640
C-C: [C]#C + OCC1C[CH]CO1 | 5.329
C-H: [C]#CC1COC(CO)C1 + [H] | 5.785